# Conformers of OCC/C=C\C=N/c1ccc(C(F)(F)F)cc1, computed (gas phase, atoms numbered as in the SMILES, hydrogens last, machine-learned potential, ±0.1 kcal/mol)

conformer: shape | ΔE (kcal/mol)
1: H18-O1-C2-C3 -64°; O1-C2-C3-C4 65°; C2-C3-C4-C5 -97°; C4-C5-C6-N7 -179°; C6-N7-C8-C9 82° | 0.00
2: H18-O1-C2-C3 177°; O1-C2-C3-C4 -62°; C2-C3-C4-C5 -119°; C4-C5-C6-N7 180°; C6-N7-C8-C9 92° | 0.81
3: H18-O1-C2-C3 178°; O1-C2-C3-C4 -61°; C2-C3-C4-C5 -124°; C4-C5-C6-N7 -179°; C6-N7-C8-C9 101° | 0.82
4: H18-O1-C2-C3 -177°; O1-C2-C3-C4 -174°; C2-C3-C4-C5 -108°; C4-C5-C6-N7 -179°; C6-N7-C8-C9 84° | 1.10
5: H18-O1-C2-C3 177°; O1-C2-C3-C4 174°; C2-C3-C4-C5 107°; C4-C5-C6-N7 179°; C6-N7-C8-C9 95° | 1.11